**Isomers, computed (isolated molecules, 298.15 K)**

C9H15N5O2S (±0.3 kcal/mol):

isomer: enthalpy above the lowest of these (kcal/mol)
NC(=O)[C@H]1CC[C@H](OCCSc2c[nH]nn2)N1: 0.0
NC(=O)[C@H]1CC[C@@H](OCCSc2c[nH]nn2)N1: 0.0

C6H8N2O (±0.19 kcal/mol):

C#C[C@H]1N[C@H]1NC(C)=O: 0.0
C#C[C@H]1N[C@@H]1NC(C)=O: 1.7

C9H10N2O2 (±0.2 kcal/mol):

COC(=O)[C@H]1N[C@@H]1c1ccncc1: 0.0
COC(=O)[C@H]1N[C@H]1c1ccncc1: 3.2

C10H19NO (±0.2 kcal/mol):

CC(C)[C@H]1CN[C@H]2OCC[C@H]2C1: 0.0
CC(C)[C@H]1CN[C@@H]2OCC[C@@H]2C1: 0.7
CC(C)[C@H]1CN[C@@H]2OCC[C@H]2C1: 5.4
CC(C)[C@H]1CN[C@H]2OCC[C@@H]2C1: 9.4

C11H14N4O2 (±0.7 kcal/mol):

NC(=O)[C@H]1CCN[C@@H]1C(=O)Nc1ccncc1: 0.0
CC(=O)Nc1cc(N[C@H](C)c2cc[nH]c2)on1: 48.6
O=C(Nc1ccccn1)N(/C=N/O)C1CCC1: 63.8
COC[C@H](c1ccno1)n1cnc2c1NCC2: 91.9

C9H6N4O3S2 (±0.3 kcal/mol):

CC(=O)c1sc([N+](=O)[O-])cc1/C=C/c1nnsn1: 0.0
CC(=O)c1sc([N+](=O)[O-])cc1/C=C\c1nnsn1: 2.9

C13H20F4NO2PS (±0.3 kcal/mol):

CN1C[C@H]([P@](C)CC(F)F)[C@H](C(=O)O)[C@H]2[C@H](C(F)F)CS[C@H]21: 0.0
CN1C[C@H]([P@](C)CC(F)F)[C@H](C(=O)O)[C@H]2[C@@H](C(F)F)CS[C@H]21: 0.8
CN1C[C@H]([P@](C)CC(F)F)[C@H](C(=O)O)[C@@H]2[C@@H]1SC[C@@H]2C(F)F: 5.3
CN1C[C@H]([P@](C)CC(F)F)[C@H](C(=O)O)[C@H]2[C@H](C(F)F)CS[C@@H]21: 7.9

C11H11NO4 (±0.3 kcal/mol):

Nc1ccc(/C=C/C(=O)OCC(=O)O)cc1: 0.0
Nc1ccc(/C=C\C(=O)OCC(=O)O)cc1: 4.7